## Geometry of CN(C)c1ccc(-c2ccc(N)cc2)[nH]1, C12H15N3, calculated (gas phase, Å, at the energy minimum)

30
CN(C)c1ccc(-c2ccc(N)cc2)[nH]1
N -0.5898 -0.5164 0.6466
C -1.1247 -2.1385 3.8653
C 0.6156 -0.0555 0.1537
H -2.3494 0.2153 3.5654
C -2.6213 -0.5682 2.8462
H 0.4765 2.5441 -5.4437
C -0.4371 -0.9305 1.9449
C -0.3421 0.9799 -1.9042
C 0.7461 0.4468 -1.2086
H -1.9881 -2.6448 4.2922
H -2.9052 -0.0925 1.9112
C 1.5318 -0.1574 1.1727
H 3.0916 0.8636 -3.6378
H 2.0910 2.1707 -5.4036
H -3.4806 -1.1159 3.2293
H 2.8367 -0.0105 -1.3572
H 1.2980 -0.8949 3.2785
C -0.2068 1.4599 -3.1998
H 2.5559 0.1709 1.1252
C 1.9817 0.4167 -1.8630
H -1.3077 1.0504 -1.4200
C 0.8690 -0.7056 2.3106
C 1.0314 1.4341 -3.8398
N 1.1629 1.8626 -5.1653
N -1.5220 -1.5023 2.6233
H -0.7488 -1.4153 4.6019
H -1.3762 -0.7675 0.0762
C 2.1257 0.9061 -3.1508
H -0.3474 -2.8720 3.6671
H -1.0668 1.8668 -3.7163

Rotational constants (GHz): 2.014, 0.254, 0.230